## Isomers of C13H18O3 (calculated, gas phase, 298.15 K, from a machine-learned potential, ±1.1 kJ/mol)

{"isomer": "O[C@@H](COc1ccccc1)[C@@H](O)C1CCC1", "enthalpy_above_the_lowest_of_these_kj_per_mol": 0.0}
{"isomer": "O[C@H](C1CCC1)[C@@H](O)COc1ccccc1", "enthalpy_above_the_lowest_of_these_kj_per_mol": 0.5}